Bonds broken and formed (computed, gas phase, 298.15 K, bond dissociation enthalpies in kcal/mol, ±0.5 kcal/mol):

O=C(O)CC=NCCc1ccccc1 + hydrogen bromide, Br -> bromobenzene, Brc1ccccc1 + CCN=CCC(=O)O; broken C-C in O=C(O)CC=NCCc1ccccc1 105.3, Br-H in hydrogen bromide, Br 87.2; formed C-Br in bromobenzene, Brc1ccccc1 82.1, C-H in CCN=CCC(=O)O 102.6; ΔH 192.5 - 184.7 = 7.8 kcal/mol

O=C(O)CC=NCF + chloromethane, CCl -> CN=CCC(=O)O + FCCl; broken N-C in O=C(O)CC=NCF 81.4, C-Cl in chloromethane, CCl 83.6; formed N-C in CN=CCC(=O)O 75.4, C-Cl in FCCl 84.9; ΔH 165.0 - 160.3 = 4.7 kcal/mol

O=C(O)CC=NCS + chlorine, ClCl -> hydrogen chloride, Cl + O=C(O)CC=NC(S)Cl; broken H-C in O=C(O)CC=NCS 82.4, Cl-Cl in chlorine, ClCl 57.8; formed H-Cl in hydrogen chloride, Cl 103.0, C-Cl in O=C(O)CC=NC(S)Cl 66.0; ΔH 140.2 - 169.0 = -28.8 kcal/mol

O=C(O)CN=CCBr + hydrogen sulfide, S -> SCBr + C=NCC(=O)O; broken C-C in O=C(O)CN=CCBr 90.2, S-H in hydrogen sulfide, S 90.9; formed C-S in SCBr 72.3, C-H in C=NCC(=O)O 98.7; ΔH 181.1 - 171.0 = 10.1 kcal/mol

O=C(O)CN=CCC(F)(F)F + hydrogen, [H][H] -> CC=NCC(=O)O + fluoroform, FC(F)F; broken C-C in O=C(O)CN=CCC(F)(F)F 87.1, H-H in hydrogen, [H][H] 104.1; formed C-H in CC=NCC(=O)O 91.1, C-H in fluoroform, FC(F)F 106.6; ΔH 191.2 - 197.7 = -6.5 kcal/mol

O=C(O)CN=CCC1CC1 + hydrogen bromide, Br -> O=C(O)Br + CN=CCC1CC1; broken C-C in O=C(O)CN=CCC1CC1 80.3, Br-H in hydrogen bromide, Br 87.2; formed C-Br in O=C(O)Br 68.8, C-H in CN=CCC1CC1 89.0; ΔH 167.5 - 157.8 = 9.7 kcal/mol